Geometry (computed, gas phase, Å, at the energy minimum)

**Brc1nncn1C#C[C@]12CCCCN[C@H]1c1ccccc1CCC2, C19H21BrN4**

45
Brc1nncn1C#C[C@]12CCCCN[C@H]1c1ccccc1CCC2
Br -2.0323 -4.3369 -1.7188
C -3.2289 -3.0395 -2.2663
N -4.3933 -3.2376 -2.8016
N -4.9377 -1.9826 -3.0509
C -4.0757 -1.0945 -2.6551
N -2.9532 -1.6972 -2.1394
C -1.8438 -1.1133 -1.6265
C -0.8400 -0.6378 -1.1585
C 0.3539 0.0042 -0.5938
C 1.6392 -0.7060 -1.0866
C 1.5603 -2.2252 -1.2332
C 1.4906 -3.0191 0.0656
C 0.4871 -2.4821 1.0753
N 0.9116 -1.1673 1.5597
C 0.2530 -0.0063 0.9809
C 0.8253 1.2537 1.6014
C 2.0442 1.2506 2.2756
C 2.5425 2.4167 2.8520
C 1.8224 3.5990 2.7586
C 0.6106 3.6120 2.0742
C 0.1047 2.4553 1.4903
C -1.1419 2.4897 0.6566
C -0.8142 2.3420 -0.8404
C 0.3827 1.4471 -1.1536
H -4.1862 -0.0260 -2.7036
H 2.4506 -0.4226 -0.4133
H 1.8739 -0.2915 -2.0686
H 2.4372 -2.5538 -1.7944
H 0.6941 -2.4667 -1.8534
H 2.4682 -3.0118 0.5518
H 1.2518 -4.0602 -0.1671
H -0.5229 -2.4604 0.6510
H 0.4559 -3.1588 1.9297
H 0.7900 -1.1163 2.5615
H -0.8214 -0.0204 1.2049
H 2.6047 0.3295 2.3410
H 3.4906 2.3962 3.3707
H 2.2010 4.5067 3.2071
H 0.0503 4.5343 1.9855
H -1.8161 1.6867 0.9600
H -1.6756 3.4254 0.8225
H -1.6963 1.9748 -1.3680
H -0.5894 3.3280 -1.2515
H 0.4720 1.3670 -2.2382
H 1.3006 1.9148 -0.7934

Rotational constants (GHz): 0.404, 0.116, 0.098

**Brc1nncn1C#C[C@]12CCCCN[C@@H]1c1ccccc1CCC2, C19H21BrN4**

45
Brc1nncn1C#C[C@]12CCCCN[C@@H]1c1ccccc1CCC2
Br -2.5004 1.6882 -4.0655
C -2.2765 2.6904 -2.5288
N -2.8138 3.8418 -2.2695
N -2.3720 4.2127 -1.0028
C -1.5932 3.2694 -0.5634
N -1.4841 2.2594 -1.4924
C -0.7632 1.1200 -1.3789
C -0.0994 0.1429 -1.1450
C 0.7368 -0.9939 -0.7538
C 0.3667 -2.2619 -1.5617
C -1.1121 -2.5289 -1.8285
C -1.9150 -3.0008 -0.6274
C -1.7687 -2.0965 0.5871
N -0.4497 -2.1663 1.2132
C 0.5877 -1.2360 0.8076
C 0.4793 0.0753 1.5738
C -0.6954 0.4111 2.2469
C -0.8348 1.6319 2.8980
C 0.2185 2.5365 2.9019
C 1.4084 2.1916 2.2728
C 1.5589 0.9709 1.6140
C 2.8823 0.6526 0.9735
C 2.8253 0.5906 -0.5507
C 2.2107 -0.6825 -1.1091
H -1.0866 3.2292 0.3869
H 0.8618 -2.1705 -2.5300
H 0.8263 -3.1207 -1.0627
H -1.1789 -3.2807 -2.6173
H -1.5629 -1.6191 -2.2322
H -2.9701 -3.0703 -0.9016
H -1.6015 -4.0109 -0.3432
H -2.5165 -2.3728 1.3345
H -1.9706 -1.0635 0.3029
H -0.1039 -3.1129 1.1734
H 1.5288 -1.7103 1.1013
H -1.5053 -0.3000 2.2841
H -1.7589 1.8659 3.4078
H 0.1261 3.4874 3.4078
H 2.2475 2.8752 2.3018
H 3.5967 1.4193 1.2734
H 3.2677 -0.2972 1.3583
H 3.8410 0.6611 -0.9447
H 2.2803 1.4596 -0.9264
H 2.8045 -1.5445 -0.7875
H 2.2782 -0.6429 -2.1978

Rotational constants (GHz): 0.269, 0.158, 0.127

**CS(=O)(=O)C/N=C/Cc1ccccc1, C10H13NO2S**

27
CS(=O)(=O)C/N=C/Cc1ccccc1
C -0.3785 1.2500 -3.6819
S 0.6808 -0.0719 -3.1954
O 1.4033 -0.5389 -4.3417
O -0.0833 -0.9893 -2.3993
C 1.8711 0.7214 -2.1166
N 1.1900 1.3048 -0.9915
C 1.3210 0.6979 0.1182
C 0.6010 1.1429 1.3473
C -0.2567 0.0344 1.9139
C -1.0076 -0.7831 1.0674
C -1.8072 -1.7918 1.5943
C -1.8668 -1.9949 2.9687
C -1.1186 -1.1862 3.8167
C -0.3161 -0.1803 3.2896
H 0.1978 1.9735 -4.2513
H -1.1490 0.8014 -4.3042
H -0.8069 1.6944 -2.7885
H 2.5728 -0.0840 -1.8708
H 2.3749 1.4819 -2.7108
H 1.9468 -0.1967 0.2087
H 1.3348 1.4450 2.0981
H 0.0009 2.0172 1.0949
H -0.9583 -0.6463 -0.0061
H -2.3783 -2.4217 0.9272
H -2.4859 -2.7820 3.3751
H -1.1526 -1.3409 4.8859
H 0.2705 0.4430 3.9524

Rotational constants (GHz): 1.433, 0.287, 0.256

**C=CC/C(=N/C)[Si](C)(C)C, C8H17NSi**

27
C=CC/C(=N/C)[Si](C)(C)C
C -2.8875 0.9276 -1.6178
C -1.9417 1.5543 -0.9192
C -0.4788 1.5550 -1.2559
C 0.3307 1.0353 -0.0770
N 0.8017 1.9451 0.6906
C 1.5313 1.5885 1.8912
Si 0.4794 -0.8659 0.1339
C -0.2305 -1.6903 -1.3850
C -0.5013 -1.4288 1.6223
C 2.2734 -1.3846 0.2542
H -2.6462 0.3635 -2.5094
H -3.9265 0.9734 -1.3244
H -2.2142 2.1156 -0.0318
H -0.3096 0.9575 -2.1528
H -0.1489 2.5776 -1.4451
H 1.5305 0.5246 2.1366
H 1.1008 2.1368 2.7281
H 2.5634 1.9230 1.7848
H 0.3082 -1.4076 -2.2904
H -1.2831 -1.4464 -1.5237
H -0.1475 -2.7738 -1.2779
H -1.5445 -1.1266 1.5186
H -0.4749 -2.5175 1.6990
H -0.1253 -1.0164 2.5579
H 2.3348 -2.4749 0.2508
H 2.7731 -1.0242 1.1515
H 2.8333 -1.0210 -0.6090

Rotational constants (GHz): 1.275, 0.899, 0.673

**C1CC[C@H](CC2CC2)[C@H]2CC[C@H]2C1, C13H22**

35
C1CC[C@H](CC2CC2)[C@H]2CC[C@H]2C1
C -1.6511 2.2114 1.1966
C -0.3215 2.4270 0.4793
C -0.0584 1.5362 -0.7331
C 0.1720 0.0634 -0.3794
C 1.0897 -0.6355 -1.3848
C 2.5311 -0.2078 -1.3039
C 3.6038 -1.1642 -1.7365
C 3.4159 -0.8513 -0.2748
C -1.1324 -0.7073 -0.2777
C -1.1346 -2.0170 0.5449
C -2.5235 -1.6307 1.0976
C -2.2964 -0.1790 0.6100
C -1.9059 0.7942 1.7085
H -1.6962 2.9071 2.0374
H -2.4709 2.4879 0.5258
H 0.4947 2.2789 1.1934
H -0.2699 3.4731 0.1683
H -0.8885 1.6118 -1.4442
H 0.8218 1.9249 -1.2498
H 0.6713 0.0257 0.5964
H 1.0470 -1.7163 -1.2128
H 0.7023 -0.4674 -2.3954
H 2.7284 0.8371 -1.5045
H 4.4791 -0.7700 -2.2295
H 3.2852 -2.1363 -2.0838
H 4.1658 -0.2481 0.2132
H 2.9722 -1.6169 0.3461
H -1.5104 -0.8948 -1.2874
H -1.0551 -2.9572 0.0030
H -0.3657 -1.9926 1.3186
H -2.6870 -1.7600 2.1670
H -3.3291 -2.1235 0.5564
H -3.1303 0.2485 0.0501
H -2.7243 0.8233 2.4330
H -1.0294 0.4257 2.2520

Rotational constants (GHz): 1.229, 0.510, 0.405

**C1CC[C@H](CC2CC2)[C@H]2CC[C@@H]2C1, C13H22**

35
C1CC[C@H](CC2CC2)[C@H]2CC[C@@H]2C1
C 3.1366 -0.4543 -0.4691
C 2.0598 -0.2029 -1.5311
C 0.8199 -1.1022 -1.3998
C -0.3256 -0.5549 -0.5309
C -1.2297 0.3734 -1.3427
C -2.3960 0.9151 -0.5591
C -3.5982 0.0378 -0.3601
C -3.6798 1.2405 -1.2644
C 0.2114 0.1329 0.7147
C -0.5241 0.0733 2.0737
C 0.8611 0.0293 2.7572
C 1.4493 -0.4631 1.4174
C 2.7976 0.0259 0.9408
H 4.0665 0.0223 -0.7864
H 3.3367 -1.5299 -0.4417
H 1.7707 0.8521 -1.5302
H 2.5136 -0.3883 -2.5062
H 0.4165 -1.3092 -2.3941
H 1.1459 -2.0668 -1.0025
H -0.9341 -1.4078 -0.2094
H -1.6167 -0.1732 -2.2084
H -0.6320 1.2019 -1.7383
H -2.1421 1.5595 0.2717
H -4.1181 0.0762 0.5850
H -3.5787 -0.9358 -0.8291
H -4.2522 2.0894 -0.9234
H -3.7191 1.0635 -2.3295
H 0.4376 1.1815 0.4868
H -1.0509 -0.8755 2.1823
H -1.1992 0.8857 2.3349
H 1.2182 1.0342 2.9868
H 0.9837 -0.6022 3.6346
H 1.3980 -1.5563 1.3808
H 3.5848 -0.2927 1.6296
H 2.7887 1.1208 0.9599

Rotational constants (GHz): 1.310, 0.524, 0.408